# Calculated geometry (gas phase, Å, at the energy minimum)

## CC(=O)[C@H]1CCNC1, C6H11NO

19
C6H11NO
C 1.188 2.326 -0.430
C 1.111 1.003 0.289
O 1.607 0.841 1.383
C 0.327 -0.083 -0.416
C 0.493 -1.479 0.199
C -0.866 -1.760 0.853
N -1.860 -1.049 0.045
C -1.205 0.214 -0.275
H 1.677 3.066 0.196
H 0.187 2.665 -0.698
H 1.744 2.202 -1.360
H 0.600 -0.073 -1.472
H 1.315 -1.501 0.912
H 0.689 -2.211 -0.584
H -1.111 -2.818 0.920
H -0.888 -1.341 1.860
H -2.004 -1.566 -0.815
H -1.366 0.901 0.560
H -1.636 0.663 -1.167

Rotational constants (GHz): 3.912, 1.502, 1.259

## CC(=O)N1CC[C@H](C(C)C)C1, C9H17NO

28
C9H17NO
C 1.188 -1.243 3.215
C -0.222 -1.378 2.691
O -1.110 -1.916 3.337
N -0.453 -0.862 1.461
C -1.777 -0.950 0.850
C -1.510 -0.555 -0.596
C -0.346 0.435 -0.495
C 0.411 0.679 -1.795
C -0.506 1.237 -2.875
C 1.596 1.614 -1.574
C 0.514 -0.184 0.610
H 1.413 -0.198 3.428
H 1.266 -1.818 4.130
H 1.920 -1.599 2.490
H -2.178 -1.953 0.971
H -2.465 -0.257 1.340
H -2.390 -0.134 -1.078
H -1.191 -1.428 -1.171
H -0.736 1.392 -0.130
H 0.794 -0.291 -2.133
H -0.936 2.189 -2.557
H -1.325 0.557 -3.103
H 0.048 1.414 -3.797
H 2.303 1.213 -0.848
H 2.135 1.781 -2.506
H 1.251 2.584 -1.210
H 1.229 -0.894 0.177
H 1.077 0.564 1.167

Rotational constants (GHz): 2.357, 0.593, 0.490

## CC(=O)N1CC[C@H](C(F)(F)F)C1, C7H10F3NO

22
C7H10F3NO
C -2.076 -2.179 0.094
C -1.530 -1.215 1.117
O -1.939 -1.172 2.267
N -0.543 -0.385 0.691
C 0.039 0.604 1.593
C 0.815 1.515 0.650
C 1.246 0.559 -0.461
C 1.665 1.249 -1.730
F 0.696 2.026 -2.230
F 2.733 2.028 -1.529
F 1.989 0.364 -2.683
C 0.029 -0.350 -0.648
H -1.322 -2.921 -0.171
H -2.933 -2.683 0.527
H -2.373 -1.666 -0.820
H 0.693 0.117 2.319
H -0.745 1.115 2.145
H 1.655 2.008 1.131
H 0.154 2.277 0.237
H 2.102 -0.033 -0.134
H -0.667 0.083 -1.371
H 0.311 -1.342 -0.995

Rotational constants (GHz): 2.070, 0.497, 0.438

## CC(=O)N1CC[C@H](C(N)=O)C1, C7H12N2O2

23
C7H12N2O2
C 1.756 1.922 0.985
C 0.368 1.353 1.126
O -0.598 2.068 1.368
N 0.247 0.008 0.956
C 1.206 -0.794 0.180
C 0.340 -1.883 -0.474
C -1.077 -1.295 -0.444
C -1.284 -0.378 -1.647
N -1.581 0.923 -1.410
O -1.189 -0.829 -2.775
C -1.078 -0.606 0.909
H 1.965 2.105 -0.070
H 1.788 2.870 1.510
H 2.520 1.252 1.371
H 1.980 -1.218 0.819
H 1.687 -0.173 -0.575
H 0.661 -2.122 -1.484
H 0.363 -2.793 0.124
H -1.832 -2.077 -0.522
H -1.546 1.350 -0.498
H -1.684 1.514 -2.214
H -1.842 0.149 1.063
H -1.171 -1.347 1.705

Rotational constants (GHz): 1.750, 0.911, 0.777

## CC(=O)N1CC[C@H](C2CC2)C1, C9H15NO

26
C9H15NO
C 2.882 0.999 1.766
C 1.628 0.396 2.352
O 1.485 0.222 3.554
N 0.661 0.057 1.467
C -0.575 -0.580 1.920
C -1.191 -1.085 0.621
C -0.725 -0.063 -0.417
C -0.845 -0.511 -1.843
C -2.138 -0.301 -2.576
C -0.926 0.513 -2.940
C 0.714 0.216 0.020
H 2.673 1.988 1.358
H 3.280 0.385 0.959
H 3.618 1.089 2.558
H -1.216 0.152 2.417
H -0.349 -1.363 2.640
H -2.274 -1.172 0.671
H -0.782 -2.066 0.369
H -1.307 0.855 -0.286
H -0.306 -1.422 -2.076
H -2.934 0.198 -2.041
H -2.463 -1.062 -3.268
H -0.916 1.553 -2.648
H -0.436 0.299 -3.877
H 1.394 -0.512 -0.437
H 1.046 1.214 -0.264

Rotational constants (GHz): 2.692, 0.572, 0.490

## CC(=O)N1CC[C@H](CN)C1, C7H14N2O

24
C7H14N2O
C -2.076 0.541 2.133
C -0.936 1.354 1.568
O -0.863 2.567 1.709
N 0.011 0.667 0.886
C 1.139 1.369 0.284
C 1.977 0.235 -0.308
C 0.952 -0.863 -0.605
C 0.212 -0.597 -1.911
N -0.778 -1.642 -2.161
C 0.010 -0.763 0.592
H -2.667 1.187 2.773
H -1.713 -0.314 2.702
H -2.705 0.160 1.328
H 1.670 1.953 1.032
H 0.783 2.065 -0.477
H 2.529 0.548 -1.193
H 2.695 -0.122 0.430
H 1.417 -1.849 -0.656
H 0.949 -0.492 -2.715
H -0.319 0.354 -1.836
H -1.375 -1.390 -2.936
H -0.318 -2.506 -2.419
H 0.391 -1.339 1.440
H -0.986 -1.123 0.341

Rotational constants (GHz): 2.097, 0.916, 0.750